Calculated positions (nm), relaxed molecules. Atoms in the order of the SMILES, hydrogens last

21
C7H9NO4
C -0.1458 -0.1264 -0.0911
C -0.0154 -0.1052 -0.0735
C 0.0891 -0.1996 -0.1254
C 0.0389 0.0164 -0.0040
C 0.1306 -0.0148 0.1149
O 0.1324 0.1048 0.1946
C 0.0240 0.1808 0.1683
O 0.0008 0.2850 0.2208
C -0.0605 0.1083 0.0635
N -0.1245 0.2071 -0.0278
O -0.0506 0.2702 -0.1014
O -0.2458 0.2174 -0.0220
H -0.2215 -0.0572 -0.0570
H -0.1803 -0.2145 -0.1433
H 0.1568 -0.1481 -0.1938
H 0.1499 -0.2401 -0.0444
H 0.0435 -0.2829 -0.1783
H 0.0959 0.0768 -0.0751
H 0.2330 -0.0365 0.0862
H 0.0911 -0.0966 0.1753
H -0.1414 0.0551 0.1131

Bonds of each atom but hydrogen, with their lengths:
C1: C2 0.1333, H13 0.1081, H14 0.1081
C2: C1 0.1333, C3 0.1501, C4 0.1502
C3: C2 0.1501, H15 0.1092, H16 0.1091, H17 0.1087
C4: C2 0.1502, C5 0.1534, C9 0.1513, H18 0.1093
C5: C4 0.1534, O6 0.1437, H19 0.1085, H20 0.1091
O6: C5 0.1437, C7 0.1350
C7: O6 0.1350, O8 0.1190, C9 0.1529
O8: C7 0.1190
C9: C4 0.1513, C7 0.1529, N10 0.1490, H21 0.1088
N10: C9 0.1490, O11 0.1219, O12 0.1219
O11: N10 0.1219
O12: N10 0.1219

Double bonds: C1=C2, C7=O8, N10=O11

SMILES: C=C(C)[C@@H]1COC(=O)[C@H]1[N+](=O)[O-]


31
C14H14O3
C -0.3973 0.2745 0.0578
C -0.2897 0.2015 0.0906
C -0.1661 0.2096 0.0154
C -0.0525 0.1415 0.0402
C -0.0312 0.0394 0.1486
C 0.0013 -0.0961 0.0895
C -0.0846 -0.1540 -0.0040
C -0.0545 -0.2770 -0.0614
C 0.0626 -0.3435 -0.0262
C 0.1489 -0.2864 0.0667
C 0.1183 -0.1633 0.1241
C 0.0602 0.1644 -0.0538
O 0.0526 0.2129 -0.1635
O 0.1786 0.1254 0.0023
C 0.2853 0.0814 -0.0759
C 0.2492 0.0043 -0.1991
O 0.3954 0.0995 -0.0343
H -0.3947 0.3425 -0.0263
H -0.4891 0.2677 0.1141
H -0.2950 0.1345 0.1753
H -0.1652 0.2771 -0.0694
H 0.0507 0.0708 0.2132
H -0.1205 0.0321 0.2105
H -0.1750 -0.1018 -0.0328
H -0.1220 -0.3206 -0.1336
H 0.0865 -0.4389 -0.0710
H 0.2402 -0.3372 0.0942
H 0.1866 -0.1183 0.1949
H 0.3372 -0.0503 -0.2314
H 0.2166 0.0726 -0.2770
H 0.1675 -0.0646 -0.1778

Bonds of each atom but hydrogen, with their lengths:
C1: C2 0.1341, H18 0.1082, H19 0.1079
C2: C1 0.1341, C3 0.1449, H20 0.1081
C3: C2 0.1449, C4 0.1348, H21 0.1084
C4: C3 0.1348, C5 0.1504, C12 0.1485
C5: C4 0.1504, C6 0.1514, H22 0.1089, H23 0.1089
C6: C5 0.1514, C7 0.1395, C11 0.1393
C7: C6 0.1395, C8 0.1390, H24 0.1083
C8: C7 0.1390, C9 0.1392, H25 0.1080
C9: C8 0.1392, C10 0.1391, H26 0.1081
C10: C9 0.1391, C11 0.1392, H27 0.1080
C11: C6 0.1393, C10 0.1392, H28 0.1082
C12: C4 0.1485, O13 0.1202, O14 0.1367
O13: C12 0.1202
O14: C12 0.1367, C15 0.1394
C15: O14 0.1394, C16 0.1498, O17 0.1191
C16: C15 0.1498, H29 0.1085, H30 0.1086, H31 0.1090
O17: C15 0.1191

Double bonds: C1=C2, C3=C4, C12=O13, C15=O17
Aromatic bonds: C6:C7, C6:C11, C7:C8, C8:C9, C9:C10, C10:C11

SMILES: C=C/C=C(\Cc1ccccc1)C(=O)OC(C)=O


11
C4H4FNO
N -0.1347 0.1988 -0.1634
C -0.0553 0.1187 -0.1383
C 0.0442 0.0172 -0.1051
C 0.0263 -0.0390 0.0322
O 0.1198 -0.1334 0.0602
C -0.0687 -0.0024 0.1176
F -0.0723 -0.0625 0.2386
H 0.1438 0.0610 -0.1135
H 0.0383 -0.0635 -0.1782
H 0.1037 -0.1664 0.1492
H -0.1450 0.0715 0.1007

Bonds of each atom but hydrogen, with their lengths:
N1: C2 0.1155
C2: N1 0.1155, C3 0.1460
C3: C2 0.1460, C4 0.1494, H8 0.1091, H9 0.1090
C4: C3 0.1494, O5 0.1358, C6 0.1329
O5: C4 0.1358, H10 0.0963
C6: C4 0.1329, F7 0.1352, H11 0.1076
F7: C6 0.1352

Double bond: C4=C6
Triple bond: N1#C2

SMILES: N#CC/C(O)=C/F


26
C10H14O2
C -0.4171 0.0407 0.2706
C -0.3143 -0.0187 0.1794
O -0.3304 -0.1113 0.1052
O -0.1962 0.0483 0.1921
C -0.0891 0.0066 0.1176
C -0.0612 -0.0889 0.0281
C 0.0829 -0.0414 0.0156
C 0.1265 0.0096 -0.1192
C 0.2696 0.0668 -0.1338
C 0.2772 0.0000 -0.2729
C 0.1619 -0.0930 -0.2294
C 0.0468 0.0690 0.1210
H -0.5103 -0.0135 0.2596
H -0.3822 0.0350 0.3735
H -0.4315 0.1458 0.2463
H -0.1173 -0.1684 -0.0179
H 0.1563 -0.1128 0.0538
H 0.0531 0.0813 -0.1570
H 0.2827 0.1746 -0.1275
H 0.3372 0.0184 -0.0631
H 0.3714 -0.0459 -0.3019
H 0.2455 0.0684 -0.3514
H 0.0855 -0.1182 -0.3026
H 0.2002 -0.1849 -0.1848
H 0.0530 0.1709 0.0828
H 0.0999 0.0619 0.2158

Bonds of each atom but hydrogen, with their lengths:
C1: C2 0.1497, H13 0.1084, H14 0.1088, H15 0.1088
C2: C1 0.1497, O3 0.1197, O4 0.1364
O3: C2 0.1197
O4: C2 0.1364, C5 0.1370
C5: O4 0.1370, C6 0.1338, C12 0.1496
C6: C5 0.1338, C7 0.1522, H16 0.1076
C7: C6 0.1522, C8 0.1506, C12 0.1568, H17 0.1093
C8: C7 0.1506, C9 0.1548, C11 0.1547, H18 0.1093
C9: C8 0.1548, C10 0.1545, H19 0.1088, H20 0.1091
C10: C9 0.1545, C11 0.1544, H21 0.1087, H22 0.1088
C11: C8 0.1547, C10 0.1544, H23 0.1088, H24 0.1091
C12: C5 0.1496, C7 0.1568, H25 0.1090, H26 0.1089

Double bonds: C2=O3, C5=C6

SMILES: CC(=O)OC1=C[C@@H](C2CCC2)C1


20
C6H10O4
C 0.1692 -0.1312 -0.1202
O 0.1310 -0.0527 -0.0092
C 0.1000 0.0799 -0.0476
C 0.0509 0.1526 0.0765
C -0.0465 0.0664 0.1526
O -0.0292 0.0321 0.2672
C -0.1703 0.0150 0.0789
O -0.2111 0.0977 -0.0258
C -0.1411 -0.1250 0.0283
O -0.1633 -0.1541 -0.0868
H 0.2567 -0.0883 -0.1699
H 0.0873 -0.1389 -0.1923
H 0.1938 -0.2301 -0.0831
H 0.0229 0.0789 -0.1252
H 0.1887 0.1295 -0.0882
H 0.1331 0.1753 0.1439
H 0.0014 0.2451 0.0464
H -0.2482 0.0051 0.1556
H -0.2233 0.0394 -0.1021
H -0.1020 -0.1967 0.1014

Bonds of each atom but hydrogen, with their lengths:
C1: O2 0.1412, H11 0.1094, H12 0.1094, H13 0.1085
O2: C1 0.1412, C3 0.1415
C3: O2 0.1415, C4 0.1520, H14 0.1094, H15 0.1094
C4: C3 0.1520, C5 0.1507, H16 0.1087, H17 0.1091
C5: C4 0.1507, O6 0.1209, C7 0.1530
O6: C5 0.1209
C7: C5 0.1530, O8 0.1395, C9 0.1517, H18 0.1098
O8: C7 0.1395, H19 0.0968
C9: C7 0.1517, O10 0.1208, H20 0.1096
O10: C9 0.1208

Double bonds: C5=O6, C9=O10

SMILES: COCCC(=O)[C@@H](O)C=O


22
C9H12O
C 0.0477 -0.4352 0.1167
C 0.0908 -0.3308 0.0747
C 0.1393 -0.2032 0.0228
C 0.0257 -0.1186 -0.0334
C 0.0735 0.0143 -0.0867
O 0.1910 0.0437 -0.0899
C -0.0340 0.1114 -0.1319
C -0.0916 0.1840 -0.0127
C -0.2166 0.1614 0.0284
C 0.0002 0.2803 0.0564
H 0.0112 -0.5275 0.1544
H 0.1901 -0.1481 0.1018
H 0.2137 -0.2205 -0.0548
H -0.0253 -0.1714 -0.1144
H -0.0506 -0.0998 0.0425
H 0.0129 0.1823 -0.2003
H -0.1131 0.0574 -0.1840
H -0.2572 0.2127 0.1144
H -0.2813 0.0919 -0.0235
H 0.0921 0.2310 0.0879
H 0.0295 0.3603 -0.0119
H -0.0478 0.3244 0.1433

Bonds of each atom but hydrogen, with their lengths:
C1: C2 0.1205, H11 0.1062
C2: C1 0.1205, C3 0.1460
C3: C2 0.1460, C4 0.1524, H12 0.1089, H13 0.1089
C4: C3 0.1524, C5 0.1510, H14 0.1093, H15 0.1093
C5: C4 0.1510, O6 0.1212, C7 0.1517
O6: C5 0.1212
C7: C5 0.1517, C8 0.1510, H16 0.1091, H17 0.1090
C8: C7 0.1510, C9 0.1335, C10 0.1499
C9: C8 0.1335, H18 0.1081, H19 0.1082
C10: C8 0.1499, H20 0.1089, H21 0.1092, H22 0.1086

Double bonds: C5=O6, C8=C9
Triple bond: C1#C2

SMILES: C#CCCC(=O)CC(=C)C


30
C10H18O2
C 0.3149 -0.2308 0.1781
C 0.2880 -0.1172 0.1138
C 0.1934 -0.1067 -0.0016
C 0.0694 -0.0204 0.0290
C -0.0219 -0.0159 -0.0935
C -0.1308 0.0925 -0.0971
C -0.2280 0.0789 0.0199
C -0.0684 0.2318 -0.0954
C -0.2079 0.0747 -0.2279
C 0.0001 -0.0830 0.1476
O -0.0584 -0.1882 0.1456
O 0.0140 -0.0102 0.2603
H 0.3831 -0.2334 0.2618
H 0.2689 -0.3239 0.1480
H 0.3346 -0.0250 0.1471
H 0.1598 -0.2062 -0.0312
H 0.2439 -0.0616 -0.0873
H 0.1022 0.0796 0.0575
H 0.0417 -0.0020 -0.1814
H -0.0687 -0.1142 -0.1036
H -0.1796 0.0998 0.1153
H -0.3098 0.1502 0.0086
H -0.2705 -0.0215 0.0244
H 0.0029 0.2437 -0.1772
H -0.1456 0.3079 -0.1070
H -0.0164 0.2520 -0.0018
H -0.1415 0.0846 -0.3139
H -0.2864 0.1499 -0.2368
H -0.2546 -0.0238 -0.2322
H -0.0283 -0.0612 0.3306

Bonds of each atom but hydrogen, with their lengths:
C1: C2 0.1333, H13 0.1080, H14 0.1081
C2: C1 0.1333, C3 0.1496, H15 0.1085
C3: C2 0.1496, C4 0.1541, H16 0.1091, H17 0.1092
C4: C3 0.1541, C5 0.1528, C10 0.1510, H18 0.1090
C5: C4 0.1528, C6 0.1537, H19 0.1094, H20 0.1093
C6: C5 0.1537, C7 0.1527, C8 0.1526, C9 0.1529
C7: C6 0.1527, H21 0.1090, H22 0.1091, H23 0.1091
C8: C6 0.1526, H24 0.1092, H25 0.1090, H26 0.1090
C9: C6 0.1529, H27 0.1091, H28 0.1091, H29 0.1091
C10: C4 0.1510, O11 0.1204, O12 0.1349
O11: C10 0.1204
O12: C10 0.1349, H30 0.0966

Double bonds: C1=C2, C10=O11

SMILES: C=CC[C@@H](CC(C)(C)C)C(=O)O


24
C9H14O
O -0.3682 0.2724 0.1582
C -0.2922 0.1594 0.2001
C -0.1499 0.1963 0.2268
C -0.0415 0.1458 0.1655
C -0.0393 0.0434 0.0623
C 0.0744 -0.0012 0.0070
C 0.0826 -0.1044 -0.0992
C 0.1621 -0.0723 -0.2284
C 0.2110 -0.2187 -0.2297
C 0.1781 -0.2251 -0.0791
H -0.3230 0.3113 0.0831
H -0.2998 0.0788 0.1271
H -0.3401 0.1254 0.2919
H -0.1358 0.2734 0.3016
H 0.0555 0.1842 0.1947
H -0.1333 0.0014 0.0285
H 0.1690 0.0406 0.0410
H -0.0173 -0.1401 -0.1250
H 0.2439 -0.0037 -0.2064
H 0.1062 -0.0350 -0.3141
H 0.3135 -0.2379 -0.2605
H 0.1440 -0.2821 -0.2875
H 0.2641 -0.1955 -0.0190
H 0.1358 -0.3166 -0.0385

Bonds of each atom but hydrogen, with their lengths:
O1: C2 0.1425, H11 0.0959
C2: O1 0.1425, C3 0.1494, H12 0.1090, H13 0.1090
C3: C2 0.1494, C4 0.1344, H14 0.1083
C4: C3 0.1344, C5 0.1454, H15 0.1083
C5: C4 0.1454, C6 0.1341, H16 0.1084
C6: C5 0.1341, C7 0.1483, H17 0.1089
C7: C6 0.1483, C8 0.1551, C10 0.1552, H18 0.1092
C8: C7 0.1551, C9 0.1544, H19 0.1090, H20 0.1089
C9: C8 0.1544, C10 0.1543, H21 0.1087, H22 0.1089
C10: C7 0.1552, C9 0.1543, H23 0.1090, H24 0.1087

Double bonds: C3=C4, C5=C6

SMILES: OC/C=C\C=C\C1CCC1